Computed binding of pairs of molecules (isolated molecules, best geometry found, against the relaxed molecules far apart, from a machine-learned potential, ±0.1 kcal/mol)

| pair | binding energy (kcal/mol) | closest contact |
| --- | --- | --- |
| benzonitrile, N#Cc1ccccc1 with sulfur dioxide, O=S=O | 4.9 | H···O 2.50 Å |

16
N#Cc1ccccc1 and O=S=O, binding energy 4.9 kcal/mol
N 2.071 -1.730 -1.091
C 1.131 -1.268 -0.596
C -0.018 -0.654 0.002
C -0.956 -1.435 0.680
C -2.061 -0.823 1.255
C -2.229 0.554 1.152
C -1.292 1.327 0.473
C -0.181 0.729 -0.106
H -0.813 -2.503 0.753
H -2.790 -1.421 1.783
H -3.090 1.026 1.603
H -1.424 2.396 0.395
H 0.557 1.314 -0.636
O 4.786 0.583 -1.316
S 3.719 0.518 -2.266
O 2.591 1.386 -2.087